Bond dissociation enthalpy by substituent (calculated, gas phase, 298.15 K, ±0.6 kcal/mol)

substituent	molecule	product	bond dissociation enthalpy (kcal/mol)
2-thienyl	N#CC(=O)CCC(=O)c1cccs1	N#C[C]=O + [CH2]CC(=O)c1cccs1	88.9
trifluoromethoxy	N#CC(=O)CCC(=O)OC(F)(F)F	N#C[C]=O + [CH2]CC(=O)OC(F)(F)F	87.5
methyl	CC(=O)CCC(=O)C#N	[CH2]CC(C)=O + N#C[C]=O	89.2
H	N#CC(=O)CCC=O	N#C[C]=O + [CH2]CC=O	88.3
acetyl	CC(=O)C(=O)CCC(=O)C#N	[CH2]CC(=O)C(C)=O + N#C[C]=O	88.5
hydroxy	N#CC(=O)CCC(=O)O	N#C[C]=O + [CH2]CC(=O)O	88.3

substituent	molecule	product	bond dissociation enthalpy (kcal/mol)
carbamoyl	NC(=O)c1cccc2ccc(S)cc12	NC(=O)c1cccc2[c]cc(S)cc12 + [H]	113.2
bromo	Sc1ccc2cccc(Br)c2c1	Sc1c[c]c2cccc(Br)c2c1 + [H]	113.3
chloro	Sc1ccc2cccc(Cl)c2c1	Sc1c[c]c2cccc(Cl)c2c1 + [H]	113.3
methoxy	COc1cccc2ccc(S)cc12	COc1cccc2[c]cc(S)cc12 + [H]	113.2
dimethylamino	CN(C)c1cccc2ccc(S)cc12	CN(C)c1cccc2[c]cc(S)cc12 + [H]	113.0
ethyl	CCc1cccc2ccc(S)cc12	CCc1cccc2[c]cc(S)cc12 + [H]	112.9
phenyl	Sc1ccc2cccc(-c3ccccc3)c2c1	Sc1c[c]c2cccc(-c3ccccc3)c2c1 + [H]	113.1
isopropyl	CC(C)c1cccc2ccc(S)cc12	CC(C)c1cccc2[c]cc(S)cc12 + [H]	112.9
cyclopropyl	Sc1ccc2cccc(C3CC3)c2c1	Sc1c[c]c2cccc(C3CC3)c2c1 + [H]	113.0
acetamido	CC(=O)Nc1cccc2ccc(S)cc12	CC(=O)Nc1cccc2[c]cc(S)cc12 + [H]	113.1
tert-butyl	CC(C)(C)c1cccc2ccc(S)cc12	CC(C)(C)c1cccc2[c]cc(S)cc12 + [H]	112.7
fluoro	Fc1cccc2ccc(S)cc12	Fc1cccc2[c]cc(S)cc12 + [H]	113.4
acetoxy	CC(=O)Oc1cccc2ccc(S)cc12	CC(=O)Oc1cccc2[c]cc(S)cc12 + [H]	113.3
trifluoromethyl	FC(F)(F)c1cccc2ccc(S)cc12	FC(F)(F)c1cccc2[c]cc(S)cc12 + [H]	113.4
hydroxymethyl	OCc1cccc2ccc(S)cc12	OCc1cccc2[c]cc(S)cc12 + [H]	113.1
H	Sc1ccc2ccccc2c1	Sc1c[c]c2ccccc2c1 + [H]	113.1
hydroxy	Oc1cccc2ccc(S)cc12	Oc1cccc2[c]cc(S)cc12 + [H]	113.3
mercapto	Sc1ccc2cccc(S)c2c1	Sc1c[c]c2cccc(S)c2c1 + [H]	113.2
benzyl	Sc1ccc2cccc(Cc3ccccc3)c2c1	Sc1c[c]c2cccc(Cc3ccccc3)c2c1 + [H]	113.0
amino	Nc1cccc2ccc(S)cc12	Nc1cccc2[c]cc(S)cc12 + [H]	112.9
methylthio	CSc1cccc2ccc(S)cc12	CSc1cccc2[c]cc(S)cc12 + [H]	113.1
formyl	O=Cc1cccc2ccc(S)cc12	O=Cc1cccc2[c]cc(S)cc12 + [H]	113.2
methoxycarbonyl	COC(=O)c1cccc2ccc(S)cc12	COC(=O)c1cccc2[c]cc(S)cc12 + [H]	113.2
methylsulfonyl	CS(=O)(=O)c1cccc2ccc(S)cc12	CS(=O)(=O)c1cccc2[c]cc(S)cc12 + [H]	113.3
carboxy	O=C(O)c1cccc2ccc(S)cc12	O=C(O)c1cccc2[c]cc(S)cc12 + [H]	113.2
vinyl	C=Cc1cccc2ccc(S)cc12	C=Cc1cccc2[c]cc(S)cc12 + [H]	113.0
methyl	Cc1cccc2ccc(S)cc12	Cc1cccc2[c]cc(S)cc12 + [H]	112.9
aminomethyl	NCc1cccc2ccc(S)cc12	NCc1cccc2[c]cc(S)cc12 + [H]	113.0
cyano	N#Cc1cccc2ccc(S)cc12	N#Cc1cccc2[c]cc(S)cc12 + [H]	113.6
nitro	O=[N+]([O-])c1cccc2ccc(S)cc12	O=[N+]([O-])c1cccc2[c]cc(S)cc12 + [H]	113.5
ethynyl	C#Cc1cccc2ccc(S)cc12	C#Cc1cccc2[c]cc(S)cc12 + [H]	113.0
acetyl	CC(=O)c1cccc2ccc(S)cc12	CC(=O)c1cccc2[c]cc(S)cc12 + [H]	113.1